Conformers of CNC(=O)Cc1ccc(Cl)cc1, computed (isolated molecules, atoms numbered as in the SMILES, hydrogens last, ±0.4 kJ/mol)

| conformer | shape | relative energy (kJ/mol) |
| --- | --- | --- |
| 1 | C1-N2-C3-O4 -2°; N2-C3-C5-C6 -7°; C3-C5-C6-C7 -86° | 0.0 |
| 2 | C1-N2-C3-O4 -4°; N2-C3-C5-C6 -97°; C3-C5-C6-C7 124° | 3.4 |
| 3 | C1-N2-C3-O4 -6°; N2-C3-C5-C6 -91°; C3-C5-C6-C7 -56° | 3.4 |
| 4 | C1-N2-C3-O4 -4°; N2-C3-C5-C6 -99°; C3-C5-C6-C7 120° | 3.5 |
| 5 | C1-N2-C3-O4 -5°; N2-C3-C5-C6 -85°; C3-C5-C6-C7 -59° | 3.9 |